One bond to hydrogen stretched or pressed, calculated positions (Å) and forces (eV/Å, ±0.009). Atoms in the order of the SMILES, hydrogens last

molecule,bond,relaxed length (Å),length (Å),"force on H, away from its neighbour (eV/Å)",energy above the relaxed shape (eV)
COc1ccc(C2=C[C@H](c3cccs3)C2)cc1,C11–H25,1.080,1.188,-2.805,0.167
CS/C=C/c1cccc(C(N)=O)c1,N11–H23,1.004,0.924,4.844,0.179

## COc1ccc(C2=C[C@H](c3cccs3)C2)cc1

Positions:
C1 -1.370 4.425 3.672
O2 -0.869 3.135 3.967
C3 -0.765 2.265 2.930
C4 -1.090 2.566 1.612
C5 -0.948 1.584 0.633
C6 -0.490 0.308 0.941
C7 -0.360 -0.697 -0.100
C8 0.026 -1.988 -0.149
C9 -0.223 -2.131 -1.637
C10 0.940 -2.468 -2.506
C11 0.951 -3.210 -3.655
C12 2.237 -3.288 -4.258
C13 3.182 -2.602 -3.552
S14 2.517 -1.869 -2.153
C15 -0.658 -0.621 -1.584
C16 -0.164 0.026 2.277
C17 -0.298 0.987 3.257
H18 -2.372 4.370 3.245
H19 -0.711 4.957 2.984
H20 -1.408 4.955 4.618
H21 -1.448 3.545 1.333
H22 -1.201 1.823 -0.393
H23 0.388 -2.694 0.586
H24 -1.050 -2.795 -1.894
H25 -0.025 -3.728 -4.092
H26 2.449 -3.828 -5.168
H27 4.231 -2.498 -3.771
H28 -1.699 -0.437 -1.853
H29 -0.009 0.039 -2.159
H30 0.196 -0.959 2.542
H31 -0.050 0.778 4.289

Forces:
C1 -0.009 -0.010 0.016
O2 -0.005 0.025 0.015
C3 -0.008 -0.023 -0.022
C4 -0.001 0.026 0.013
C5 -0.004 -0.007 -0.053
C6 -0.009 0.020 0.006
C7 0.008 -0.026 -0.023
C8 0.005 0.007 0.016
C9 0.025 -0.004 0.017
C10 -0.149 -0.043 0.001
C11 -2.124 -1.130 -0.968
C12 -0.042 -0.059 -0.095
C13 -0.014 0.006 0.027
S14 0.012 -0.002 -0.014
C15 -0.014 0.001 -0.007
C16 0.003 0.000 0.017
C17 0.005 0.012 0.018
H18 0.001 0.002 0.001
H19 0.009 0.002 -0.015
H20 0.008 -0.005 -0.001
H21 0.001 -0.012 0.005
H22 0.009 -0.008 0.032
H23 -0.004 0.011 -0.011
H24 -0.002 -0.001 -0.007
H25 2.300 1.224 1.039
H26 0.000 0.005 0.011
H27 -0.001 -0.004 -0.002
H28 0.001 0.002 0.005
H29 0.003 0.004 -0.002
H30 0.003 -0.009 -0.002
H31 -0.004 -0.003 -0.014

## CS/C=C/c1cccc(C(N)=O)c1

Positions:
C1 2.319 -0.172 -4.318
S2 2.264 1.273 -3.242
C3 1.269 0.646 -1.956
C4 0.479 1.428 -1.206
C5 -0.280 0.983 -0.034
C6 -1.284 1.812 0.478
C7 -2.044 1.422 1.573
C8 -1.805 0.200 2.190
C9 -0.796 -0.631 1.700
C10 -0.465 -1.954 2.316
N11 -0.889 -2.141 3.601
O12 0.126 -2.821 1.701
C13 -0.047 -0.241 0.597
H14 2.683 -1.038 -3.770
H15 3.019 0.059 -5.118
H16 1.340 -0.379 -4.742
H17 1.372 -0.414 -1.755
H18 0.372 2.472 -1.478
H19 -1.474 2.766 0.003
H20 -2.827 2.069 1.943
H21 -2.419 -0.107 3.024
H22 -1.088 -1.348 4.181
H23 -0.581 -2.907 4.017
H24 0.731 -0.909 0.258

Forces:
C1 -0.014 0.008 -0.022
S2 0.002 0.000 -0.010
C3 0.009 -0.006 -0.005
C4 -0.009 0.012 0.014
C5 0.022 -0.021 -0.015
C6 -0.026 0.026 0.006
C7 0.001 -0.023 0.027
C8 0.004 0.042 -0.038
C9 -0.001 -0.006 0.012
C10 -0.039 0.068 -0.051
N11 -1.507 3.939 -2.113
O12 -0.011 0.003 0.036
C13 0.006 0.033 -0.014
H14 0.003 -0.005 0.005
H15 -0.012 -0.003 0.011
H16 0.019 -0.001 0.009
H17 0.001 -0.012 0.004
H18 -0.003 0.005 0.000
H19 0.007 -0.015 0.006
H20 0.004 -0.005 -0.008
H21 -0.010 -0.010 0.015
H22 -0.021 0.005 -0.058
H23 1.568 -4.024 2.194
H24 0.007 -0.011 -0.006